Enthalpies of homolysis of FCCCCCCl, computed (isolated molecules, 298.15 K, ±0.4 kcal/mol)

bond	radicals formed	enthalpy of homolysis (kcal/mol)
C-F	fluorine atom, [F] + [CH2]CCCCCl	113.2
C-C	[CH2]F + [CH2]CCCCl	91.8
C-C	[CH2]CF + [CH2]CCCl	90.4
C-C	[CH2]CCF + [CH2]CCl	89.2
C-C	[CH2]CCCF + [CH2]Cl	88.6
C-Cl	[CH2]CCCCF + chlorine atom, [Cl]	85.1
C-H	F[CH]CCCCCl + hydrogen atom, [H]	99.5
C-H	FC[CH]CCCCl + hydrogen atom, [H]	99.9
C-H	FCC[CH]CCCl + hydrogen atom, [H]	99.7
C-H	FCCC[CH]CCl + hydrogen atom, [H]	98.0
C-H	FCCCC[CH]Cl + hydrogen atom, [H]	97.4